## Calculated conformers (isolated molecules, atoms numbered as in the SMILES, hydrogens last, from a machine-learned potential, ±0.1 kcal/mol)

### C=C/C=C(\C(=O)C=O)S(C)(=O)=O

conformer: shape, relative energy (kcal/mol)
1: C1-C2-C3-C4 -180°; C3-C4-C5-O6 26°; C4-C5-C7-O8 44°; C3-C4-S9-C10 92°, 0.00
2: C1-C2-C3-C4 -179°; C3-C4-C5-O6 129°; C4-C5-C7-O8 3°; C3-C4-S9-C10 -109°, 1.73
3: C1-C2-C3-C4 -42°; C3-C4-C5-O6 128°; C4-C5-C7-O8 -4°; C3-C4-S9-C10 -112°, 3.60

### C=C/C=C(/C(=O)C=O)[Si](C)(C)C

1: C1-C2-C3-C4 -180°; C3-C4-C5-O6 160°; C4-C5-C7-O8 -22°; C3-C4-Si9-C10 14°, 0.00
2: C1-C2-C3-C4 -180°; C3-C4-C5-O6 -144°; C4-C5-C7-O8 14°; C3-C4-Si9-C10 -171°, 0.63
3: C1-C2-C3-C4 180°; C3-C4-C5-O6 -43°; C4-C5-C7-O8 -8°; C3-C4-Si9-C10 167°, 0.85
4: C1-C2-C3-C4 -45°; C3-C4-C5-O6 -149°; C4-C5-C7-O8 17°; C3-C4-Si9-C10 -24°, 3.92

### C=C/C=C(\C(=O)C=O)[Si](C)(C)C

1: C1-C2-C3-C4 -178°; C3-C4-C5-O6 -44°; C4-C5-C7-O8 -2°; C3-C4-Si9-C10 154°, 0.00
2: C1-C2-C3-C4 179°; C3-C4-C5-O6 -134°; C4-C5-C7-O8 9°; C3-C4-Si9-C10 -135°, 0.38
3: C1-C2-C3-C4 40°; C3-C4-C5-O6 -133°; C4-C5-C7-O8 20°; C3-C4-Si9-C10 -13°, 1.57

### C=C/C=C(/C(=O)C=O)c1ccc([N+](=O)[O-])cc1

1: C1-C2-C3-C4 -178°; C3-C4-C5-O6 169°; C4-C5-C7-O8 -21°; C3-C4-C9-C10 58°; C11-C12-N13-O14 180°, 0.00
2: C1-C2-C3-C4 -178°; C3-C4-C5-O6 20°; C4-C5-C7-O8 21°; C3-C4-C9-C10 -122°; C11-C12-N13-O14 -1°, 1.22

### C=C/C=C(\C(=O)C=O)c1ccc([N+](=O)[O-])cc1

1: C1-C2-C3-C4 -180°; C3-C4-C5-O6 -39°; C4-C5-C7-O8 -17°; C3-C4-C9-C10 -40°; C11-C12-N13-O14 -180°, 0.00
2: C1-C2-C3-C4 43°; C3-C4-C5-O6 -129°; C4-C5-C7-O8 19°; C3-C4-C9-C10 -40°; C11-C12-N13-O14 179°, 2.53

### C=C/C=C(/C(=O)C=O)c1ccncc1

1: C1-C2-C3-C4 179°; C3-C4-C5-O6 178°; C4-C5-C7-O8 -17°; C3-C4-C9-C10 123°, 0.00
2: C1-C2-C3-C4 -178°; C3-C4-C5-O6 21°; C4-C5-C7-O8 23°; C3-C4-C9-C10 -122°, 1.16
3: C1-C2-C3-C4 32°; C3-C4-C5-O6 166°; C4-C5-C7-O8 -21°; C3-C4-C9-C10 -118°, 4.15
4: C1-C2-C3-C4 -33°; C3-C4-C5-O6 174°; C4-C5-C7-O8 -26°; C3-C4-C9-C10 119°, 4.19
5: C1-C2-C3-C4 -33°; C3-C4-C5-O6 -23°; C4-C5-C7-O8 -25°; C3-C4-C9-C10 -63°, 5.18